**Bonds broken and formed, calculated (gas phase, 298.15 K, bond dissociation enthalpies in kcal/mol, ±0.5 kcal/mol)**

CC(C)(F)CC(N)=O + hydrogen sulfide (S) → CC(C)(S)CC(N)=O + hydrogen fluoride (F); broken C-F in CC(C)(F)CC(N)=O 117.2, S-H in hydrogen sulfide (S) 90.9; formed C-S in CC(C)(S)CC(N)=O 73.0, F-H in hydrogen fluoride (F) 136.3; ΔH 208.1 - 209.3 = -1.2 kcal/mol

CC(C)(F)CCl + bromine (BrBr) → CC(C)(F)Br + ClCBr; broken C-C in CC(C)(F)CCl 88.3, Br-Br in bromine (BrBr) 46.0; formed C-Br in CC(C)(F)Br 70.0, C-Br in ClCBr 64.6; ΔH 134.3 - 134.6 = -0.3 kcal/mol